Conformers (calculated, isolated molecules, atoms numbered as in the SMILES, hydrogens last, ±0.1 kcal/mol):

N#CC[C@H]1CC[C@@H]1c1ccc(F)cc1:

conformer,shape,ΔE (kcal/mol)
1,C2-C3-C4-C5 -53°; C6-C7-C8-C9 133°,0.00
2,C2-C3-C4-C5 68°; C6-C7-C8-C9 -52°,0.77
3,C2-C3-C4-C5 -53°; C6-C7-C8-C9 -94°,1.08
4,C2-C3-C4-C5 -170°; C6-C7-C8-C9 -48°,1.20
5,C2-C3-C4-C5 67°; C6-C7-C8-C9 -124°,1.54

N#CC[C@H]1CC[C@H]1c1ccco1:

conformer,shape,ΔE (kcal/mol)
1,C2-C3-C4-C5 -174°; C6-C7-C8-C9 -152°,0.00
2,C2-C3-C4-C5 73°; C6-C7-C8-C9 -144°,0.14
3,C2-C3-C4-C5 67°; C6-C7-C8-C9 -143°,0.36
4,C2-C3-C4-C5 -173°; C6-C7-C8-C9 -140°,0.50
5,C2-C3-C4-C5 -42°; C6-C7-C8-C9 -6°,0.97

N#Cc1ccc([C@H]2CC[C@@H]2CCl)cc1:

conformer,shape,ΔE (kcal/mol)
1,C5-C6-C7-C8 -46°; C9-C10-C11-Cl12 -54°,0.00
2,C5-C6-C7-C8 -127°; C9-C10-C11-Cl12 68°,0.79
3,C5-C6-C7-C8 -17°; C9-C10-C11-Cl12 -168°,1.56
4,C5-C6-C7-C8 152°; C9-C10-C11-Cl12 72°,2.23

N#Cc1ccc([C@H]2CC[C@@H]2CF)cc1:

conformer,shape,ΔE (kcal/mol)
1,C5-C6-C7-C8 -48°; C9-C10-C11-F12 -53°,0.00
2,C5-C6-C7-C8 -50°; C9-C10-C11-F12 -172°,0.97
3,C5-C6-C7-C8 -38°; C9-C10-C11-F12 -50°,1.85
4,C5-C6-C7-C8 38°; C9-C10-C11-F12 70°,3.12

N#Cc1ccc([C@H]2CC[C@H]2c2ccccc2)cc1:

conformer,shape,ΔE (kcal/mol)
1,C5-C6-C7-C8 -168°; C9-C10-C11-C12 -153°,0.00
2,C5-C6-C7-C8 -161°; C9-C10-C11-C12 -142°,0.04
3,C5-C6-C7-C8 -30°; C9-C10-C11-C12 167°,0.13
4,C5-C6-C7-C8 -46°; C9-C10-C11-C12 161°,0.25

N#Cc1ccc([C@H]2CC[C@@H]2c2ccccc2)cc1:

conformer,shape,ΔE (kcal/mol)
1,C5-C6-C7-C8 15°; C9-C10-C11-C12 135°,0.00
2,C5-C6-C7-C8 138°; C9-C10-C11-C12 -46°,0.29
3,C5-C6-C7-C8 -47°; C9-C10-C11-C12 -169°,0.35
4,C5-C6-C7-C8 -128°; C9-C10-C11-C12 -123°,0.57
5,C5-C6-C7-C8 -137°; C9-C10-C11-C12 -117°,0.61